Computed conformers (isolated molecules, atoms numbered as in the SMILES, hydrogens last, ±0.004 eV)

**C[C@@H]1[C@@H](CN(C)c2ccno2)[C@@H](CO)[C@H](N)[C@@H]2[C@@H](CO)CC[C@@H]12**

conformer: shape | relative energy (eV)
1: C2-C3-C4-N5 176°; C3-C4-N5-C6 71°; C4-N5-C7-C8 -151°; C3-C12-C13-O14 168°; C12-C13-O14-H39 163°; C1 on C2 equatorial; C4 on C3 equatorial; C13 on C12 axial; N16 on C15 axial; C18 on C17 equatorial; C22 on C23 equatorial | 0.000
2: C2-C3-C4-N5 -61°; C3-C4-N5-C6 126°; C4-N5-C7-C8 -161°; C3-C12-C13-O14 -166°; C12-C13-O14-H39 179°; hydrogen bond N16-H···O14 2.13 Å; hydrogen bond O20-H···N16 1.91 Å | 0.026
3: C2-C3-C4-N5 -80°; C3-C4-N5-C6 -80°; C4-N5-C7-C8 155°; C3-C12-C13-O14 -77°; C12-C13-O14-H39 177°; C1 on C2 equatorial; C4 on C3 equatorial; C13 on C12 axial; N16 on C15 axial; C18 on C17 equatorial; C22 on C23 equatorial; hydrogen bond O20-H···N16 2.17 Å | 0.037
4: C2-C3-C4-N5 -175°; C3-C4-N5-C6 54°; C4-N5-C7-C8 159°; C3-C12-C13-O14 56°; C12-C13-O14-H39 -171°; C1 on C2 equatorial; C4 on C3 equatorial; C13 on C12 axial; N16 on C15 axial; C18 on C17 equatorial; C22 on C23 equatorial | 0.060
5: C2-C3-C4-N5 -63°; C3-C4-N5-C6 127°; C4-N5-C7-C8 -161°; C3-C12-C13-O14 84°; C12-C13-O14-H39 -171°; hydrogen bond O20-H···N16 1.90 Å | 0.076

**C[C@@H]1[C@@H](CN(C)c2ccno2)[C@H](CO)[C@@H](N)[C@@H]2[C@H](CO)CC[C@@H]12**

1: C2-C3-C4-N5 -150°; C3-C4-N5-C6 -143°; C4-N5-C7-C8 153°; C3-C12-C13-O14 -60°; C12-C13-O14-H39 77°; C1 on C2 equatorial; C4 on C3 equatorial; C13 on C12 equatorial; N16 on C15 equatorial; C18 on C17 equatorial; C22 on C23 equatorial; hydrogen bond O20-H···N16 1.87 Å | 0.000
2: C2-C3-C4-N5 73°; C3-C4-N5-C6 103°; C4-N5-C7-C8 -160°; C3-C12-C13-O14 157°; C12-C13-O14-H39 52°; C1 on C2 equatorial; C4 on C3 equatorial; C13 on C12 equatorial; N16 on C15 equatorial; C18 on C17 equatorial; C22 on C23 equatorial; hydrogen bond O14-H···N16 1.97 Å | 0.043
3: C2-C3-C4-N5 -79°; C3-C4-N5-C6 140°; C4-N5-C7-C8 11°; C3-C12-C13-O14 163°; C12-C13-O14-H39 47°; C1 on C2 equatorial; C4 on C3 equatorial; C13 on C12 equatorial; N16 on C15 equatorial; C18 on C17 equatorial; C22 on C23 equatorial; hydrogen bond O14-H···N16 1.88 Å; hydrogen bond N16-H···O20 2.10 Å | 0.062
4: C2-C3-C4-N5 -135°; C3-C4-N5-C6 68°; C4-N5-C7-C8 30°; C3-C12-C13-O14 71°; C12-C13-O14-H39 -78°; C1 on C2 equatorial; C4 on C3 equatorial; C13 on C12 equatorial; N16 on C15 equatorial; C18 on C17 equatorial; C22 on C23 equatorial; hydrogen bond O20-H···N16 1.87 Å | 0.096
5: C2-C3-C4-N5 -133°; C3-C4-N5-C6 76°; C4-N5-C7-C8 26°; C3-C12-C13-O14 161°; C12-C13-O14-H39 50°; C1 on C2 equatorial; C4 on C3 equatorial; C13 on C12 equatorial; N16 on C15 equatorial; C18 on C17 equatorial; C22 on C23 equatorial; hydrogen bond O14-H···N16 1.95 Å | 0.131